Reaction enthalpies from bond strengths (computed, isolated molecules, 298.15 K, bond dissociation enthalpies in kJ/mol, ±2 kJ/mol):

NCN1CCC(S)CC1 + Cl (hydrogen chloride) -> SC1CCN(Cl)CC1 + CN (methylamine); broken N-C in NCN1CCC(S)CC1 323.0, Cl-H in Cl (hydrogen chloride) 431.1; formed N-Cl in SC1CCN(Cl)CC1 248.4, C-H in CN (methylamine) 387.8; ΔH 754.1 - 636.2 = 117.9 kJ/mol

NCN1CCCCC1 + Cl (hydrogen chloride) -> NCN1CCC(Cl)CC1 + [H][H] (hydrogen); broken C-H in NCN1CCCCC1 414.4, Cl-H in Cl (hydrogen chloride) 431.1; formed C-Cl in NCN1CCC(Cl)CC1 360.2, H-H in [H][H] (hydrogen) 435.4; ΔH 845.5 - 795.6 = 49.9 kJ/mol

NN1CCC(Br)CC1 + S (hydrogen sulfide) -> NN1CCC(S)CC1 + Br (hydrogen bromide); broken C-Br in NN1CCC(Br)CC1 300.7, S-H in S (hydrogen sulfide) 380.5; formed C-S in NN1CCC(S)CC1 308.8, Br-H in Br (hydrogen bromide) 364.7; ΔH 681.2 - 673.5 = 7.7 kJ/mol